**Calculated conformers (isolated molecules, atoms numbered as in the SMILES, hydrogens last, ±0.1 kcal/mol)**

**CO[C@H](N[C@]1(F)C[C@@H]1C)/C(=N\O)N(C)C**

| conformer | shape | energy above the lowest (kcal/mol) |
| --- | --- | --- |
| 1 | C1-O2-C3-N4 -165°; O2-C3-N4-C5 96°; C3-N4-C5-F6 73°; O2-C3-C10-N11 -102°; C10-N11-O12-H27 -176° | 0.00 |
| 2 | C1-O2-C3-N4 -163°; O2-C3-N4-C5 70°; C3-N4-C5-F6 -71°; O2-C3-C10-N11 -109°; C10-N11-O12-H27 -179° | 0.80 |
| 3 | C1-O2-C3-N4 -155°; O2-C3-N4-C5 -70°; C3-N4-C5-F6 -61°; O2-C3-C10-N11 -161°; C10-N11-O12-H27 178° | 2.31 |
| 4 | C1-O2-C3-N4 -165°; O2-C3-N4-C5 137°; C3-N4-C5-F6 -60°; O2-C3-C10-N11 -107°; C10-N11-O12-H27 -177° | 2.35 |
| 5 | C1-O2-C3-N4 64°; O2-C3-N4-C5 60°; C3-N4-C5-F6 -71°; O2-C3-C10-N11 -65°; C10-N11-O12-H27 -180° | 4.78 |

**CO[C@H](N[C@H]1C[C@H](Br)[C@H]2CCC[C@]23CCC[C@@H]13)c1cccnc1**

| conformer | shape | energy above the lowest (kcal/mol) |
| --- | --- | --- |
| 1 | C1-O2-C3-N4 -164°; O2-C3-N4-C5 56°; C3-N4-C5-C6 71°; O2-C3-C18-C19 28°; N4 on C5 axial; Br8 on C7 equatorial; C10 on C9 equatorial; C12 on C13 axial; C14 on C13 equatorial; C16 on C17 equatorial | 0.00 |
| 2 | C1-O2-C3-N4 -68°; O2-C3-N4-C5 -82°; C3-N4-C5-C6 78°; O2-C3-C18-C19 -164°; N4 on C5 axial; Br8 on C7 equatorial; C10 on C9 equatorial; C12 on C13 axial; C14 on C13 equatorial; C16 on C17 equatorial | 2.01 |
| 3 | C1-O2-C3-N4 -168°; O2-C3-N4-C5 74°; C3-N4-C5-C6 111°; O2-C3-C18-C19 52°; N4 on C5 axial; Br8 on C7 equatorial; C10 on C9 equatorial; C12 on C13 axial; C14 on C13 equatorial; C16 on C17 equatorial | 3.10 |
| 4 | C1-O2-C3-N4 -169°; O2-C3-N4-C5 112°; C3-N4-C5-C6 166°; O2-C3-C18-C19 -137°; N4 on C5 axial; Br8 on C7 equatorial; C10 on C9 equatorial; C12 on C13 axial; C14 on C13 equatorial; C16 on C17 equatorial | 3.72 |
| 5 | C1-O2-C3-N4 -65°; O2-C3-N4-C5 171°; C3-N4-C5-C6 99°; O2-C3-C18-C19 -138°; N4 on C5 axial; Br8 on C7 equatorial; C10 on C9 equatorial; C12 on C13 axial; C14 on C13 equatorial; C16 on C17 equatorial | 3.96 |

**CO[C@H](N[C@H]1C[C@H](Br)[C@H]2CCC[C@@]23CCC[C@H]13)c1cccnc1**

| conformer | shape | energy above the lowest (kcal/mol) |
| --- | --- | --- |
| 1 | C1-O2-C3-N4 -165°; O2-C3-N4-C5 56°; C3-N4-C5-C6 66°; O2-C3-C18-C19 34° | 0.00 |
| 2 | C1-O2-C3-N4 -163°; O2-C3-N4-C5 55°; C3-N4-C5-C6 64°; O2-C3-C18-C19 -158° | 0.10 |
| 3 | C1-O2-C3-N4 -68°; O2-C3-N4-C5 172°; C3-N4-C5-C6 160°; O2-C3-C18-C19 45° | 1.15 |
| 4 | C1-O2-C3-N4 -66°; O2-C3-N4-C5 -82°; C3-N4-C5-C6 73°; O2-C3-C18-C19 13° | 1.32 |
| 5 | C1-O2-C3-N4 -161°; O2-C3-N4-C5 55°; C3-N4-C5-C6 141°; O2-C3-C18-C19 -161° | 1.53 |

**CO[C@H](N[C@H]1C[C@@H](Br)[C@H]2CCC[C@]23CCC[C@@H]13)c1cccnc1**

| conformer | shape | energy above the lowest (kcal/mol) |
| --- | --- | --- |
| 1 | C1-O2-C3-N4 58°; O2-C3-N4-C5 52°; C3-N4-C5-C6 63°; O2-C3-C18-C19 152° | 0.00 |
| 2 | C1-O2-C3-N4 -68°; O2-C3-N4-C5 173°; C3-N4-C5-C6 147°; O2-C3-C18-C19 47° | 1.13 |
| 3 | C1-O2-C3-N4 -158°; O2-C3-N4-C5 -58°; C3-N4-C5-C6 100°; O2-C3-C18-C19 -167°; N4 on C5 axial; Br8 on C7 axial; C10 on C9 equatorial; C12 on C13 axial; C14 on C13 equatorial; C16 on C17 equatorial | 1.58 |
| 4 | C1-O2-C3-N4 63°; O2-C3-N4-C5 70°; C3-N4-C5-C6 84°; O2-C3-C18-C19 96°; N4 on C5 axial; Br8 on C7 axial; C10 on C9 equatorial; C12 on C13 axial; C14 on C13 equatorial; C16 on C17 equatorial | 2.27 |
| 5 | C1-O2-C3-N4 62°; O2-C3-N4-C5 68°; C3-N4-C5-C6 78°; O2-C3-C18-C19 -80°; N4 on C5 axial; Br8 on C7 axial; C10 on C9 equatorial; C12 on C13 axial; C14 on C13 equatorial; C16 on C17 equatorial | 2.41 |

**CO[C@H](N[C@H]1C[C@@H](Br)[C@@H]2CCC[C@@]23CCC[C@@H]13)c1cccnc1**

| conformer | shape | energy above the lowest (kcal/mol) |
| --- | --- | --- |
| 1 | C1-O2-C3-N4 -163°; O2-C3-N4-C5 57°; C3-N4-C5-C6 76°; O2-C3-C18-C19 -158°; N4 on C5 equatorial; Br8 on C7 equatorial; C10 on C9 equatorial; C12 on C13 axial; C14 on C13 equatorial; C16 on C17 axial | 0.00 |
| 2 | C1-O2-C3-N4 -166°; O2-C3-N4-C5 59°; C3-N4-C5-C6 152°; O2-C3-C18-C19 -150°; N4 on C5 equatorial; Br8 on C7 equatorial; C10 on C9 equatorial; C12 on C13 axial; C14 on C13 equatorial; C16 on C17 axial | 0.36 |
| 3 | C1-O2-C3-N4 -63°; O2-C3-N4-C5 -85°; C3-N4-C5-C6 71°; O2-C3-C18-C19 13°; N4 on C5 equatorial; Br8 on C7 equatorial; C10 on C9 equatorial; C12 on C13 axial; C14 on C13 equatorial; C16 on C17 axial | 0.76 |
| 4 | C1-O2-C3-N4 -64°; O2-C3-N4-C5 -71°; C3-N4-C5-C6 145°; O2-C3-C18-C19 -159°; N4 on C5 equatorial; Br8 on C7 equatorial; C10 on C9 equatorial; C12 on C13 axial; C14 on C13 equatorial; C16 on C17 axial | 0.91 |
| 5 | C1-O2-C3-N4 -168°; O2-C3-N4-C5 71°; C3-N4-C5-C6 71°; O2-C3-C18-C19 55°; N4 on C5 equatorial; Br8 on C7 equatorial; C10 on C9 equatorial; C12 on C13 axial; C14 on C13 equatorial; C16 on C17 axial | 0.98 |

**CO[C@H](N[C@H]1C[C@@H]2[C@@H](O)S[C@H]2CCO1)n1ccc(N)n1**

| conformer | shape | energy above the lowest (kcal/mol) |
| --- | --- | --- |
| 1 | C1-O2-C3-N4 -176°; O2-C3-N4-C5 180°; C3-N4-C5-C6 -46°; C7-C8-O9-H31 27°; O2-C3-N15-C16 69°; hydrogen bond O9-H···N20 1.97 Å | 0.00 |
| 2 | C1-O2-C3-N4 -68°; O2-C3-N4-C5 173°; C3-N4-C5-C6 162°; C7-C8-O9-H31 55°; O2-C3-N15-C16 -88° | 1.43 |
| 3 | C1-O2-C3-N4 -69°; O2-C3-N4-C5 177°; C3-N4-C5-C6 167°; C7-C8-O9-H31 55°; O2-C3-N15-C16 -95° | 1.44 |
| 4 | C1-O2-C3-N4 -67°; O2-C3-N4-C5 172°; C3-N4-C5-C6 164°; C7-C8-O9-H31 -171°; O2-C3-N15-C16 -90° | 4.59 |